Geometry, calculated (isolated molecules, Å, at the energy minimum):

CN(C)[C@H]1c2ccccc2C[C@@H]1C(=O)Br, C12H14BrNO

29
C12H14BrNO
H -2.2497 -0.0621 4.0320
C 0.7099 -1.6062 0.6688
C -1.7108 0.0996 3.1090
C -0.8934 -0.9051 2.6023
H -2.4784 2.0875 2.8490
C 0.4843 0.5853 -0.5103
C -0.2018 -0.6728 1.4187
H -1.2524 2.4822 0.7239
H 1.1067 1.4812 -0.5531
N -0.3550 0.6229 -1.6946
C 2.7456 -0.2557 0.1503
H 1.4302 -2.0985 1.3201
C 1.4024 -0.6940 -0.3590
C -1.1507 1.5450 1.2540
C -1.8405 1.3172 2.4395
H 1.5569 -1.1626 -1.3298
C -0.3277 0.5416 0.7579
H -1.7835 -0.7069 -0.9426
H 1.0065 1.7738 -2.7813
H 1.0837 0.0474 -3.1671
H -0.7973 -1.8476 3.1242
O 3.1792 -0.3310 1.2458
C -1.2079 -0.5406 -1.8512
H -0.2833 1.0217 -3.7330
H -0.6435 -1.4566 -2.0866
H -1.9017 -0.3603 -2.6701
C 0.4066 0.8741 -2.9037
Br 3.8301 0.6003 -1.2691
H 0.1357 -2.3800 0.1560

Rotational constants (GHz): 0.782, 0.306, 0.258

COB(O)Cc1c(O)nnnc1N(CO)c1cscn1, C9H12BN5O4S

32
C9H12BN5O4S
H 2.6578 -1.0707 -2.6811
H -3.1892 1.6732 0.6868
H -0.3011 2.3274 1.4552
C 1.4703 0.3105 -0.4962
C 2.1195 1.1425 1.5436
H 0.3405 0.1736 3.2549
C -1.0154 -1.8578 -2.1380
N 3.3949 0.9348 1.2433
C -0.3441 1.3342 0.9950
H 2.7273 1.7606 3.1976
O -2.4716 0.1442 1.8968
C 1.0522 0.9131 0.6841
H -1.8703 -2.7184 1.1151
H -4.2552 0.2870 0.9503
N 3.7099 0.4669 0.0518
C -3.2243 0.5877 0.7865
O 1.8688 1.6303 2.7739
C 1.0871 -0.0208 -2.8638
N 2.7709 0.1225 -0.7942
C -0.3451 -1.0975 -1.2161
H -0.9172 -1.8721 -3.2077
H -2.8692 0.1339 -0.1411
H 1.6376 0.9150 -2.9473
H 0.2339 0.0064 -3.5370
C -1.4905 -2.3522 0.1745
B -1.1352 0.3797 2.0029
N -0.6162 -1.3875 0.0925
N 0.5773 -0.0809 -1.5022
O 1.8695 -1.1171 -3.2360
S -2.0299 -2.9668 -1.3214
O -0.5572 -0.1349 3.1217
H -0.8856 1.4333 0.0552

Rotational constants (GHz): 0.397, 0.320, 0.202

COC[C@H](C=O)/C=C\NC(C)=O, C8H13NO3

25
C8H13NO3
H 3.9539 -2.0591 1.7925
H -4.1592 0.6328 0.0272
O 2.7371 -1.1075 0.4105
H -4.8599 1.9252 -0.9797
H 0.5821 -2.3193 -0.2814
H -1.9412 0.1367 -0.1798
H 1.6275 0.8480 -0.8652
C 0.6391 0.6403 -0.4852
C -0.4164 1.2139 -1.0774
N -1.7354 0.9612 -0.7256
H -4.4348 0.3700 -1.6969
H 4.6376 -1.7517 0.1804
C -4.1453 1.1094 -0.9507
O -1.3019 -1.7877 0.1903
H 4.4543 -0.4145 1.3376
O -2.6104 2.5808 -2.0557
C -0.1050 -1.5873 0.1676
C -2.7818 1.6423 -1.3057
C 1.8502 -0.5581 1.3566
H 2.2454 0.3876 1.7461
H -0.3100 1.9298 -1.8784
C 4.0112 -1.3433 0.9674
H 1.7284 -1.2455 2.2032
C 0.5139 -0.3088 0.6820
H -0.1794 0.1049 1.4201

Rotational constants (GHz): 2.231, 0.392, 0.349

C#CCOCCC(C)=O, C7H10O2

19
C7H10O2
H 2.8150 0.8108 0.7234
H -3.1653 0.5472 2.5034
H 1.9110 1.7465 -0.4744
H -0.1497 0.9953 -1.1457
O 1.0346 0.0207 0.2353
H 0.3797 -0.6391 -1.6118
C -1.2044 -0.5804 -0.1494
O -1.7383 1.5866 0.6905
C 0.0439 -0.0166 -0.7786
H -3.2978 -0.9859 1.5955
C -2.6165 -0.2204 1.9674
C 2.9264 0.0739 -1.2410
C -1.8402 0.3891 0.8324
C 2.1836 0.7344 -0.1589
C 3.5200 -0.4752 -2.1346
H -1.9171 -0.7138 2.6438
H -1.9500 -0.7852 -0.9226
H 4.0495 -0.9597 -2.9171
H -0.9846 -1.5281 0.3426

Rotational constants (GHz): 4.776, 0.684, 0.660

CO[C@]1(CCO)[C@@H](C)C[C@@H](Cl)N[C@@H]1[Si](C)(C)C, C12H26ClNO2Si

43
C12H26ClNO2Si
H 2.2069 1.7372 -2.7464
H -2.8893 0.9090 -1.1060
C 1.3978 1.2214 -2.2238
H -1.1846 0.3706 2.7080
H 3.6690 0.4041 0.9805
H -1.7926 -2.3514 3.0178
H 3.4430 -0.6102 -0.4432
H 0.4719 1.7439 -2.4684
H -2.9699 -1.4232 -1.8410
H -2.8622 -2.0035 -0.1867
C -2.2720 -1.7215 -1.0578
H 1.8127 -2.8480 -1.5310
H 0.2408 -2.3387 -2.1642
O -1.2773 -0.4269 3.2584
C 0.4483 0.4494 0.7756
H 0.9929 3.5824 -0.0141
H 0.3332 -3.3799 -0.7229
H -2.5786 -1.2691 1.8874
O 0.9496 -1.4040 -0.4459
H -0.1203 2.2130 1.6513
C 3.4305 0.4171 -0.0844
C -0.1901 -0.8563 0.2520
H 1.3352 0.2090 -2.6208
C -2.2411 0.6172 -0.2789
Cl -2.5320 3.0916 0.7941
H -0.8506 -2.7870 0.9157
C -0.5472 -1.8422 1.3737
H 4.2210 0.9730 -0.5919
H 0.3775 -2.0370 1.9212
C 0.8044 -2.5506 -1.2529
Si 1.7731 1.2186 -0.3886
H -0.8509 -0.2308 -1.6577
C -1.4463 1.8097 0.1871
H -1.7456 -2.6058 -1.4038
H -2.8838 0.3069 0.5456
C -1.6276 -1.4769 2.3884
N -0.5800 1.3958 1.2659
C -1.3467 -0.5464 -0.7345
H -0.9037 2.2722 -0.6428
H 1.0280 0.1663 1.6618
H 2.1411 3.0843 1.2314
H 2.7107 3.5071 -0.3752
C 1.9047 3.0095 0.1672

Rotational constants (GHz): 0.410, 0.368, 0.273